Deprotonation enthalpies of Sc1ccncc1 (computed, isolated molecules, 298.15 K, machine-learned potential, ±0.4 kcal/mol):

| ion formed | atom | deprotonation enthalpy (kcal/mol) |
| --- | --- | --- |
| [S-]c1ccncc1 | S | 331.8 |